Tautomeric equilibria, computed (isolated molecules, 298.15 K, from a machine-learned potential, ±0.6 kcal/mol)

{"tautomer_a": "CC(=O)NC(=O)NCCO", "tautomer_b": "CC(O)=NC(O)=NCCO", "delta_h_a_to_b_kcal_per_mol": 22.5, "delta_g_a_to_b_kcal_per_mol": 23.0}
{"tautomer_a": "CC(=O)NC(=O)NCCO", "tautomer_b": "C=C(O)N=C(O)NCCO", "delta_h_a_to_b_kcal_per_mol": 37.8, "delta_g_a_to_b_kcal_per_mol": 37.8}
{"tautomer_a": "CC(=O)NC(=O)NCCO", "tautomer_b": "CC(=O)NC(O)=NCCO", "delta_h_a_to_b_kcal_per_mol": 15.2, "delta_g_a_to_b_kcal_per_mol": 15.0}
{"tautomer_a": "CC(=O)NC(=O)NCCO", "tautomer_b": "CC(O)=NC(=O)NCCO", "delta_h_a_to_b_kcal_per_mol": 7.8, "delta_g_a_to_b_kcal_per_mol": 8.2}
{"tautomer_a": "CC(=O)Nc1cc(OC(C)=O)cc([N+](=O)[O-])c1", "tautomer_b": "CC(=O)Oc1cc(N=C(C)O)cc([N+](=O)[O-])c1", "delta_h_a_to_b_kcal_per_mol": 8.9, "delta_g_a_to_b_kcal_per_mol": 9.4}
{"tautomer_a": "CC(=O)Nc1cc(OC(C)=O)cc([N+](=O)[O-])c1", "tautomer_b": "C=C(O)Nc1cc(OC(C)=O)cc([N+](=O)[O-])c1", "delta_h_a_to_b_kcal_per_mol": 24.0, "delta_g_a_to_b_kcal_per_mol": 24.5}
{"tautomer_a": "CC(=O)Nc1cc(OC(C)=O)cc([N+](=O)[O-])c1", "tautomer_b": "C=C(O)Oc1cc(NC(C)=O)cc([N+](=O)[O-])c1", "delta_h_a_to_b_kcal_per_mol": 24.9, "delta_g_a_to_b_kcal_per_mol": 25.2}
{"tautomer_a": "CC(=O)Nc1cc(OC(C)=O)cc([N+](=O)[O-])c1", "tautomer_b": "C=C(O)Oc1cc(N=C(C)O)cc([N+](=O)[O-])c1", "delta_h_a_to_b_kcal_per_mol": 34.3, "delta_g_a_to_b_kcal_per_mol": 35.2}